**Computed isomers of C6H4O4 (gas phase, 298.15 K, machine-learned potential, ±1.9 kJ/mol)**

{"isomer": "CC(=O)C1=CC(=O)OC1=O", "relative_enthalpy_kj_per_mol": 0.0}
{"isomer": "O=Cc1cocc1C(=O)O", "relative_enthalpy_kj_per_mol": 28.6}
{"isomer": "C#CC(=O)C(=O)CC(=O)O", "relative_enthalpy_kj_per_mol": 176.8}
{"isomer": "CC#CC(=O)C(=O)C(=O)O", "relative_enthalpy_kj_per_mol": 195.1}